## Isomers (calculated, gas phase, 298.15 K)

### C5H9B (±1.2 kJ/mol)

| isomer | relative enthalpy (kJ/mol) |
| --- | --- |
| C=CBCC=C | 13 |
| C#CCB(C)C | 0 |
| C#CCBCC | 61 |

### C13H18O2 (±1 kJ/mol)

| isomer | relative enthalpy (kJ/mol) |
| --- | --- |
| COc1ccc([C@H]2CC[C@H](O)CC2)cc1 | 0 |
| COc1ccc([C@H]2CC[C@@H](O)CC2)cc1 | 11 |

### C7H8O (±0.8 kJ/mol)

| isomer | relative enthalpy (kJ/mol) |
| --- | --- |
| C#C[C@@H]1CC[C@@H]1C=O | 2 |
| C#C[C@@H]1CC[C@H]1C=O | 0 |

### C9H14S2 (±2 kJ/mol)

| isomer | relative enthalpy (kJ/mol) |
| --- | --- |
| C=CC/C=C/S[C@@H](C=C)SC | 232 |
| C1C[C@@H]2[C@@H]3CC[C@@H]3SC[C@@H]2S1 | 101 |
| CSCC(C)(C)c1ccsc1 | 43 |
| CC#CCSSCC1CCC1 | 257 |
| C1C[C@@H]2[C@H]3SCC[C@H]3S[C@@H]2C1 | 0 |

### C6H8N4O2 (±0.9 kJ/mol)

| isomer | relative enthalpy (kJ/mol) |
| --- | --- |
| CN[C@@H]1Nc2nnoc2[C@H]1C=O | 0 |
| CN[C@@H]1Nc2nnoc2[C@@H]1C=O | 9 |

### C5H8BFO3 (±0.8 kJ/mol)

| isomer | relative enthalpy (kJ/mol) |
| --- | --- |
| O=C[C@@H](/C=C/B(O)O)CF | 0 |
| O=C[C@@H](/C=C\B(O)O)CF | 0 |

### C10H16O2S (±2 kJ/mol)

| isomer | relative enthalpy (kJ/mol) |
| --- | --- |
| C=C[C@@H](S/C=C\CC(=O)O)C(C)C | 106 |
| CC(=O)[C@@]1(S)OC[C@H]2CCCC[C@@H]21 | 62 |
| COC(=O)[C@@H]1SC[C@@H]2CCCC[C@H]21 | 0 |

### C15H23ClF2N2O4 (±1.4 kJ/mol)

| isomer | relative enthalpy (kJ/mol) |
| --- | --- |
| COC(=O)[C@@]12C[C@@H](Cl)[C@H]1N[C@@H](COC(F)F)CC[C@@H](C)[C@@H]2/C=N/O | 20 |
| COC(=O)[C@@]12C[C@@H](Cl)[C@@H]1N[C@@H](COC(F)F)CC[C@H](C)[C@H]2/C=N/O | 0 |
| COC(=O)[C@@]12C[C@@H](Cl)[C@@H]1N[C@@H](COC(F)F)CC[C@@H](C)[C@@H]2/C=N/O | 11 |
| COC(=O)[C@@]12C[C@@H](Cl)[C@@H]1N[C@H](COC(F)F)CC[C@@H](C)[C@@H]2/C=N\O | 17 |